Calculated isomers (gas phase, 298.15 K):

C10H8O2S (±1 kJ/mol)

isomer: relative enthalpy (kJ/mol)
- C#C/C=C/C(=O)OCc1cccs1: 0
- C#C/C=C\C(=O)OCc1cccs1: 11

C8H8O4 (±2 kJ/mol)

- O=C(OCO)c1cccc(O)c1: 0
- CC(=O)Oc1ccc(C(C)=O)o1: 76
- C#CCC(=O)CC(=O)C(=O)OC: 243

C6H12O2S (±1.7 kJ/mol)

- CS[C@H]1CCC[C@H](O)O1: 0
- O=CC[C@H](S)CCCO: 33
- CO[C@H]1CC[C@@H]1[S@@](C)=O: 170
- C=C[C@H](COC)[S@](C)=O: 174